**Enthalpies of isomers of C9H17BClFO3S2, computed (isolated molecules, 298.15 K, machine-learned potential, ±0.3 kcal/mol)**

{"isomer": "CO[C@]1([C@H](C)CF)C[C@H](Cl)SS[C@H](B(O)O)C1", "relative_enthalpy_kcal_per_mol": 6.6}
{"isomer": "CO[C@]1([C@H](C)CF)C[C@H](Cl)SS[C@@H](B(O)O)C1", "relative_enthalpy_kcal_per_mol": 0.0}
{"isomer": "CO[C@]1([C@H](C)CF)C[C@H](B(O)O)SS[C@H](Cl)C1", "relative_enthalpy_kcal_per_mol": 4.8}
{"isomer": "CO[C@]1([C@H](C)CF)C[C@@H](Cl)SS[C@H](B(O)O)C1", "relative_enthalpy_kcal_per_mol": 2.6}